Proton affinities (calculated, isolated molecules, 298.15 K, ±2 kJ/mol)

NC(=O)CN=CCCO:

| ion formed | atom | proton affinity (kJ/mol) |
| --- | --- | --- |
| NC(=O)C[NH+]=CCCO | N | 953 |
| NC(=[OH+])CN=CCCO | O | 916 |

CC(=O)c1cocc1O:

| ion formed | atom | proton affinity (kJ/mol) |
| --- | --- | --- |
| CC(=[OH+])c1cocc1O | O | 841 |

C#Cc1ncsn1:

| ion formed | atom | proton affinity (kJ/mol) |
| --- | --- | --- |
| C#Cc1nsc[nH+]1 | N | 861 |
| C#Cc1ncs[nH+]1 | N | 841 |

O=C(O)c1noc(O)n1:

| ion formed | atom | proton affinity (kJ/mol) |
| --- | --- | --- |
| O=C(O)c1noc(O)[nH+]1 | N | 831 |
| O=C(O)c1nc(O)o[nH+]1 | N | 807 |
| OC(=[OH+])c1noc(O)n1 | O | 785 |
| O=C([OH2+])c1noc(O)n1 | O | 699 |
| O=C(O)c1noc([OH2+])n1 | O | 592 |

C=CC1C=CC(S)C=C1:

| ion formed | atom | proton affinity (kJ/mol) |
| --- | --- | --- |
| C=CC1C=CC([SH2+])C=C1 | S | 822 |

NCc1csc(S)n1:

| ion formed | atom | proton affinity (kJ/mol) |
| --- | --- | --- |
| NCc1csc(S)[nH+]1 | N | 939 |
| [NH3+]Cc1csc(S)n1 | N | 933 |
| NCc1csc([SH2+])n1 | S | 766 |

O=CC(O)C(O)CO:

| ion formed | atom | proton affinity (kJ/mol) |
| --- | --- | --- |
| O=CC(O)C(O)C[OH2+] | O | 835 |
| O=CC([OH2+])C(O)CO | O | 830 |
| O=CC(O)C([OH2+])CO | O | 815 |

CC(C)CC(CN)=NO:

| ion formed | atom | proton affinity (kJ/mol) |
| --- | --- | --- |
| CC(C)CC(C[NH3+])=NO | N | 932 |
| CC(C)CC(CN)=[NH+]O | N | 930 |